## Calculated isomers of C9H15NO (isolated molecules, 298.15 K, ±0.2 kcal/mol)

| isomer | relative enthalpy (kcal/mol) |
| --- | --- |
| CC(=O)[C@H]1CN[C@H]2CCC[C@@H]21 | 10.6 |
| CC(=O)[C@H]1CN[C@@H]2CCC[C@H]21 | 10.5 |
| CC(=O)[C@H]1CN[C@H]2CCC[C@H]21 | 1.1 |
| CC(=O)[C@H]1CN[C@@H]2CCC[C@@H]21 | 0.0 |